## Calculated conformers (isolated molecules, atoms numbered as in the SMILES, hydrogens last, from a machine-learned potential, ±0.1 kcal/mol)

### FC(F)(F)O/C=C/N1CC[C@H]2CCCC[C@H]21

{"conformer": "1", "shape": "F1-C2-O5-C6 177°; C2-O5-C6-C7 111°; C6-C7-N8-C9 -10°; C10 on C11 equatorial; N8 on C16 axial", "energy_above_the_lowest_kcal_per_mol": 0.00}
{"conformer": "2", "shape": "F1-C2-O5-C6 60°; C2-O5-C6-C7 175°; C6-C7-N8-C9 -13°; C10 on C11 equatorial; N8 on C16 axial", "energy_above_the_lowest_kcal_per_mol": 1.12}
{"conformer": "3", "shape": "F1-C2-O5-C6 -58°; C2-O5-C6-C7 -122°; C6-C7-N8-C9 145°; C10 on C11 equatorial; N8 on C16 axial", "energy_above_the_lowest_kcal_per_mol": 1.46}
{"conformer": "4", "shape": "F1-C2-O5-C6 -53°; C2-O5-C6-C7 -20°; C6-C7-N8-C9 -12°; C10 on C11 equatorial; N8 on C16 axial", "energy_above_the_lowest_kcal_per_mol": 2.76}
{"conformer": "5", "shape": "F1-C2-O5-C6 -57°; C2-O5-C6-C7 -7°; C6-C7-N8-C9 -11°; C10 on C11 equatorial; N8 on C16 axial", "energy_above_the_lowest_kcal_per_mol": 2.78}

### FC(F)(F)O/C=C/N1CC[C@H]2CCCC[C@@H]21

{"conformer": "1", "shape": "F1-C2-O5-C6 -177°; C2-O5-C6-C7 -111°; C6-C7-N8-C9 12°; C10 on C11 equatorial; N8 on C16 equatorial", "energy_above_the_lowest_kcal_per_mol": 0.00}
{"conformer": "2", "shape": "F1-C2-O5-C6 177°; C2-O5-C6-C7 115°; C6-C7-N8-C9 -145°; C10 on C11 equatorial; N8 on C16 equatorial", "energy_above_the_lowest_kcal_per_mol": 1.30}
{"conformer": "3", "shape": "F1-C2-O5-C6 57°; C2-O5-C6-C7 117°; C6-C7-N8-C9 13°", "energy_above_the_lowest_kcal_per_mol": 5.47}
{"conformer": "4", "shape": "F1-C2-O5-C6 -177°; C2-O5-C6-C7 -113°; C6-C7-N8-C9 11°", "energy_above_the_lowest_kcal_per_mol": 5.55}